# Interaction energies, calculated (gas phase, molecules kept rigid in the shapes that they have in contact, zero with the same shapes far apart, ±0.4 kJ/mol)

## NC=O and N#N, N···N

| distance (Å) | interaction energy (kJ/mol) |
| --- | --- |
| 2.95 | -2.1 |
| 3.15 | -5.9 |
| 3.35 | -6.7 |
| 3.55 | -6.3 |
| 3.75 | -5.4 |
| 4.05 | -4.1 |
| 4.35 | -3.0 |
| 4.85 | -1.7 |
| 5.35 | -1.0 |
| 6.35 | -0.4 |
| 7.35 | -0.2 |
| 9.35 | -0.1 |

## O=CCCCCl and CN, Cl···N

| distance (Å) | interaction energy (kJ/mol) |
| --- | --- |
| 3.21 | -17.0 |
| 3.41 | -22.9 |
| 3.61 | -24.3 |
| 3.81 | -23.5 |
| 4.01 | -21.7 |
| 4.31 | -18.6 |
| 4.61 | -15.8 |
| 5.11 | -11.8 |
| 5.61 | -8.6 |
| 6.61 | -4.0 |
| 7.61 | -1.8 |
| 9.61 | -0.4 |

## CC(C)=O and CC(C)(C)C, C···C

| distance (Å) | interaction energy (kJ/mol) |
| --- | --- |
| 3.33 | -5.4 |
| 3.53 | -9.8 |
| 3.73 | -10.8 |
| 3.93 | -10.2 |
| 4.13 | -8.9 |
| 4.43 | -6.9 |
| 4.73 | -5.1 |
| 5.23 | -3.0 |
| 5.73 | -1.8 |
| 6.73 | -0.7 |
| 7.73 | -0.4 |
| 9.73 | -0.1 |

## OCC/C=C/Br and N, H···N

| distance (Å) | interaction energy (kJ/mol) |
| --- | --- |
| 1.54 | -11.4 |
| 1.74 | -27.9 |
| 1.94 | -31.5 |
| 2.14 | -29.6 |
| 2.34 | -25.8 |
| 2.64 | -19.7 |
| 2.94 | -14.7 |
| 3.44 | -9.1 |
| 3.94 | -5.8 |
| 4.94 | -2.7 |
| 5.94 | -1.4 |
| 7.94 | -0.6 |

## C[C@@H](CN)CO and C1CO1, H···O

| distance (Å) | interaction energy (kJ/mol) |
| --- | --- |
| 1.47 | -5.4 |
| 1.67 | -24.7 |
| 1.87 | -28.8 |
| 2.07 | -26.7 |
| 2.27 | -22.7 |
| 2.57 | -16.7 |
| 2.87 | -11.9 |
| 3.37 | -6.9 |
| 3.87 | -4.2 |
| 4.87 | -1.8 |
| 5.87 | -0.9 |
| 7.87 | -0.4 |

## C[SiH2]NC(C)=O and Br, O···Br

| distance (Å) | interaction energy (kJ/mol) |
| --- | --- |
| 2.79 | -13.7 |
| 2.99 | -30.4 |
| 3.19 | -34.1 |
| 3.39 | -32.1 |
| 3.59 | -28.0 |
| 3.89 | -21.4 |
| 4.19 | -15.8 |
| 4.69 | -9.4 |
| 5.19 | -5.8 |
| 6.19 | -2.5 |
| 7.19 | -1.3 |
| 9.19 | -0.4 |